# Calculated enthalpies of homolysis (gas phase, 298.15 K, from a machine-learned potential, ±0.4 kcal/mol)

## CC#CC(C)CC

bond: radicals formed | enthalpy of homolysis (kcal/mol)
C-C: methyl radical, [CH3] + [C]#CC(C)CC | 124.9
C-C: [C]#CC + C[CH]CC | 123.0
C-H: [CH2]C(C#CC)CC + hydrogen atom, [H] | 102.5
C-H: [CH2]CC(C)C#CC + hydrogen atom, [H] | 101.8
C-H: CC#CC(C)[CH]C + hydrogen atom, [H] | 100.0
C-C: [CH2]C(C)C#CC + methyl radical, [CH3] | 91.0
C-H: [CH2]C#CC(C)CC + hydrogen atom, [H] | 90.7
C-H: CC#C[C](C)CC + hydrogen atom, [H] | 86.8
C-C: CC#C[CH]CC + methyl radical, [CH3] | 78.3
C-C: CC#C[CH]C + ethyl radical, [CH2]C | 77.1

## CCC(C)Br

C-H: [CH2]CC(C)Br + hydrogen atom, [H] | 101.8
C-H: [CH2]C(Br)CC + hydrogen atom, [H] | 99.8
C-H: CC[C](C)Br + hydrogen atom, [H] | 97.5
C-H: C[CH]C(C)Br + hydrogen atom, [H] | 95.8
C-C: CC[CH]Br + methyl radical, [CH3] | 89.8
C-C: ethyl radical, [CH2]C + C[CH]Br | 88.8
C-C: methyl radical, [CH3] + [CH2]C(C)Br | 87.9
C-Br: C[CH]CC + bromine atom, [Br] | 71.7

## CCC(C)C#N

C-C: C[CH]CC + [C]#N | 120.0
C-H: [CH2]C(C#N)CC + hydrogen atom, [H] | 103.1
C-H: [CH2]CC(C)C#N + hydrogen atom, [H] | 101.9
C-H: C[CH]C(C)C#N + hydrogen atom, [H] | 100.2
C-C: methyl radical, [CH3] + [CH2]C(C)C#N | 91.6
C-H: CC[C](C)C#N + hydrogen atom, [H] | 90.1
C-C: CC[CH]C#N + methyl radical, [CH3] | 82.1
C-C: ethyl radical, [CH2]C + C[CH]C#N | 81.3

## CCC(C)C(=O)O

C-O: CCC(C)[C]=O + hydroxyl radical, [OH] | 109.3
O-H: CCC(C)C([O])=O + hydrogen atom, [H] | 109.3
C-H: [CH2]C(CC)C(=O)O + hydrogen atom, [H] | 102.1
C-H: [CH2]CC(C)C(=O)O + hydrogen atom, [H] | 101.7
C-H: C[CH]C(C)C(=O)O + hydrogen atom, [H] | 99.6
C-C: C[CH]CC + O=[C]O | 91.4
C-H: CC[C](C)C(=O)O + hydrogen atom, [H] | 90.4
C-C: methyl radical, [CH3] + [CH2]C(C)C(=O)O | 90.2
C-C: CC[CH]C(=O)O + methyl radical, [CH3] | 83.1
C-C: ethyl radical, [CH2]C + C[CH]C(=O)O | 81.4